**Calculated proton affinities (gas phase, 298.15 K, ±3 kJ/mol)**

NC(=O)c1c(O)nc(OC(F)(F)F)nc1CO

| ion formed | atom | proton affinity (kJ/mol) |
| --- | --- | --- |
| NC(=O)c1c(O)nc(OC(F)(F)F)[nH+]c1CO | N | 895.6 |
| NC(=[OH+])c1c(O)nc(OC(F)(F)F)nc1CO | O | 885.6 |
| NC(=O)c1c(O)nc([OH+]C(F)(F)F)nc1CO | O | 697.9 |

NC(=O)c1c[nH]c(NC(=O)c2ccsc2)c1

| ion formed | atom | proton affinity (kJ/mol) |
| --- | --- | --- |
| NC(=[OH+])c1c[nH]c(NC(=O)c2ccsc2)c1 | O | 935.3 |

NC(=O)c1c[nH]nn1

| ion formed | atom | proton affinity (kJ/mol) |
| --- | --- | --- |
| NC(=O)c1c[nH]n[nH+]1 | N | 874.1 |
| NC(=[OH+])c1c[nH]nn1 | O | 870.2 |
| NC(=O)c1c[nH][nH+]n1 | N | 822.4 |